## Calculated enthalpies of isomers of C5H8F2O (gas phase, 298.15 K, machine-learned potential, ±0.008 eV)

isomer,enthalpy above the lowest of these (eV)
CCO/C=C/C(F)F,0.000
CCO/C=C\C(F)F,0.105